# Geometry, calculated (gas phase, Å, at the energy minimum)

## C#C[C@H]1CC[C@@H](C(F)F)CC1, C9H12F2

Rotational constants (GHz): 2.027, 0.635, 0.602

23
C9H12F2
C -3.067 0.209 1.069
C -1.906 0.447 1.293
C -0.487 0.723 1.538
C 0.325 -0.580 1.585
C 0.380 -1.261 0.224
C 0.947 -0.320 -0.837
C 0.972 -0.995 -2.181
F 1.531 -0.179 -3.118
F 1.741 -2.119 -2.138
C 0.139 0.975 -0.903
C 0.085 1.655 0.460
H -4.092 0.006 0.884
H -0.409 1.219 2.507
H 1.340 -0.333 1.908
H -0.100 -1.254 2.328
H 0.984 -2.165 0.282
H -0.631 -1.563 -0.067
H 1.988 -0.084 -0.590
H -0.018 -1.284 -2.541
H 0.573 1.649 -1.640
H -0.880 0.747 -1.231
H -0.511 2.565 0.404
H 1.095 1.942 0.763

## C#C[C@H]1CC[C@H](C(N)=O)CC1, C9H13NO

Rotational constants (GHz): 3.191, 0.535, 0.512

24
C9H13NO
C 3.941 1.701 -0.064
C 2.762 1.463 0.033
C 1.340 1.140 0.138
C 0.766 0.723 -1.220
C -0.716 0.390 -1.110
C -0.966 -0.703 -0.069
C -2.457 -0.941 0.071
N -2.890 -2.191 -0.245
O -3.219 -0.065 0.434
C -0.385 -0.292 1.285
C 1.098 0.039 1.176
H 4.975 1.924 -0.147
H 0.811 2.040 0.468
H 0.922 1.522 -1.946
H 1.322 -0.147 -1.579
H -1.103 0.077 -2.081
H -1.281 1.276 -0.810
H -0.475 -1.624 -0.401
H -2.253 -2.924 -0.484
H -3.864 -2.402 -0.123
H -0.940 0.579 1.639
H -0.539 -1.088 2.015
H 1.662 -0.849 0.877
H 1.488 0.353 2.144

## C#C[C@H]1CC[C@H](N)CC1, C8H13N

Rotational constants (GHz): 4.260, 0.930, 0.804

22
C8H13N
C -0.845 0.342 -3.807
C -0.449 0.039 -2.708
C 0.005 -0.295 -1.359
C 0.837 0.846 -0.759
C 1.289 0.502 0.655
C 0.107 0.185 1.558
N 0.596 -0.205 2.878
C -0.709 -0.954 0.965
C -1.182 -0.627 -0.446
H -1.189 0.599 -4.777
H 0.643 -1.182 -1.423
H 0.225 1.751 -0.748
H 1.695 1.049 -1.398
H 1.948 -0.370 0.640
H 1.865 1.331 1.074
H -0.537 1.077 1.594
H 1.128 0.550 3.292
H -0.180 -0.391 3.500
H -0.083 -1.850 0.956
H -1.567 -1.170 1.606
H -1.854 0.234 -0.428
H -1.744 -1.461 -0.865